# Conformers (computed, gas phase, atoms numbered as in the SMILES, hydrogens last, ±0.1 kcal/mol)

## CC[C@H](N)c1ccc(C(F)(F)F)cc1

conformer: shape | ΔE (kcal/mol)
1: C1-C2-C3-N4 -178°; C2-C3-N4-H21 176°; C2-C3-C5-C6 -104°; C7-C8-C9-F10 148° | 0.00
2: C1-C2-C3-N4 -62°; C2-C3-N4-H21 62°; C2-C3-C5-C6 -97°; C7-C8-C9-F10 -94° | 0.31
3: C1-C2-C3-N4 -175°; C2-C3-N4-H21 -176°; C2-C3-C5-C6 -115°; C7-C8-C9-F10 -97° | 0.98
4: C1-C2-C3-N4 -62°; C2-C3-N4-H21 -179°; C2-C3-C5-C6 -109°; C7-C8-C9-F10 139° | 1.36
5: C1-C2-C3-N4 63°; C2-C3-N4-H21 180°; C2-C3-C5-C6 104°; C7-C8-C9-F10 141° | 1.67

## c1cnc2c(c1)CCNCC2

1: differs in other angles | 0.00
2: differs in other angles | 0.61
3: differs in other angles | 2.60
4: differs in other angles | 3.80

## C#C[C@H](CS(C)(=O)=O)N=O

1: C2-C3-C4-S5 81°; C3-C4-S5-C6 -77°; C2-C3-N9-O10 127° | 0.00
2: C2-C3-C4-S5 79°; C3-C4-S5-C6 -76°; C2-C3-N9-O10 -115° | 0.72
3: C2-C3-C4-S5 154°; C3-C4-S5-C6 79°; C2-C3-N9-O10 118° | 0.74
4: C2-C3-C4-S5 153°; C3-C4-S5-C6 167°; C2-C3-N9-O10 110° | 1.18
5: C2-C3-C4-S5 80°; C3-C4-S5-C6 170°; C2-C3-N9-O10 128° | 1.52